Bond dissociation enthalpies, calculated (gas phase, 298.15 K, machine-learned potential, ±0.5 kcal/mol)

COCC(N)CC#N:

bond,radicals formed,bond dissociation enthalpy (kcal/mol)
C-O,methyl radical ([CH3]) + N#CCC(N)C[O],84.5
C-O,methoxy radical (C[O]) + [CH2]C(N)CC#N,87.2
C-C,[CH2]OC + N#CC[CH]N,81.2
C-N,COC[CH]CC#N + amino radical ([NH2]),89.2
C-C,COC[CH]N + [CH2]C#N,77.5
C-C,[CH2]C(N)COC + [C]#N,122.0
C-H,[CH2]OCC(N)CC#N + hydrogen atom ([H]),96.8
C-H,CO[CH]C(N)CC#N + hydrogen atom ([H]),95.7
C-H,COC[C](N)CC#N + hydrogen atom ([H]),92.7
N-H,COCC([NH])CC#N + hydrogen atom ([H]),101.5
C-H,COCC(N)[CH]C#N + hydrogen atom ([H]),93.9

O=C(NCF)OCc1ccccc1:

bond,radicals formed,bond dissociation enthalpy (kcal/mol)
C-N,O=[C]OCc1ccccc1 + [NH]CF,101.3
C-N,[NH]C(=O)OCc1ccccc1 + [CH2]F,102.1
C-F,[CH2]NC(=O)OCc1ccccc1 + fluorine atom ([F]),110.4
C-O,O=[C]NCF + [O]Cc1ccccc1,100.9
C-O,[O]C(=O)NCF + benzyl radical ([CH2]c1ccccc1),78.0
C-C,[CH2]OC(=O)NCF + phenyl radical ([c]1ccccc1),102.2
N-H,O=C([N]CF)OCc1ccccc1 + hydrogen atom ([H]),110.6
C-H,O=C(N[CH]F)OCc1ccccc1 + hydrogen atom ([H]),99.7
C-H,O=C(NCF)O[CH]c1ccccc1 + hydrogen atom ([H]),87.9
C-H,O=C(NCF)OCc1[c]cccc1 + hydrogen atom ([H]),114.0
C-H,O=C(NCF)OCc1c[c]ccc1 + hydrogen atom ([H]),112.8
C-H,O=C(NCF)OCc1cc[c]cc1 + hydrogen atom ([H]),112.8

NCCOC(=O)NCN:

bond,radicals formed,bond dissociation enthalpy (kcal/mol)
C-N,amino radical ([NH2]) + [CH2]COC(=O)NCN,86.9
C-C,[CH2]N + [CH2]OC(=O)NCN,82.5
C-O,[CH2]CN + NCNC([O])=O,90.6
C-O,NCC[O] + NCN[C]=O,99.2
C-N,NCCO[C]=O + [NH]CN,101.6
C-N,[NH]C(=O)OCCN + [CH2]N,92.6
C-N,[CH2]NC(=O)OCCN + amino radical ([NH2]),83.5
N-H,[NH]CCOC(=O)NCN + hydrogen atom ([H]),100.7
C-H,N[CH]COC(=O)NCN + hydrogen atom ([H]),89.9
C-H,NC[CH]OC(=O)NCN + hydrogen atom ([H]),97.9
N-H,NCCOC(=O)[N]CN + hydrogen atom ([H]),108.3
C-H,N[CH]NC(=O)OCCN + hydrogen atom ([H]),94.3
N-H,[NH]CNC(=O)OCCN + hydrogen atom ([H]),102.3